A distorted molecule, calculated forces (eV/Å, ±0.009) and positions (Å). Atoms in the order of the SMILES, hydrogens last

**C=CC/C(=N/O)c1ccc([N+](=O)[O-])cc1**

Energy above the relaxed shape: 7.555 eV

atom Fx Fy Fz x y z
C1 5.712 -3.288 1.583 -1.329 -2.795 1.039
C2 -3.386 -2.137 -1.223 -1.867 -1.648 1.231
C3 6.715 0.116 0.968 -1.476 -0.665 2.111
C4 3.156 9.721 -3.178 -1.290 0.473 1.292
N5 -1.118 -5.744 1.730 -1.723 1.825 1.546
O6 -0.891 0.675 0.659 -1.516 2.838 0.651
C7 3.936 -2.131 -0.052 -0.176 0.568 0.275
C8 -2.743 -0.756 2.434 -0.352 1.018 -1.050
C9 4.316 -0.966 3.209 0.476 0.752 -2.038
C10 -1.670 1.068 -11.871 1.737 0.360 -1.568
N11 6.638 1.660 -4.237 2.724 0.186 -2.774
O12 -3.475 -0.455 2.255 2.516 0.632 -3.937
O13 -4.324 -0.532 3.631 4.092 -0.096 -2.799
C14 6.310 -2.258 9.380 2.187 0.094 -0.452
C15 -6.609 2.622 -4.838 1.336 0.086 0.633
H16 -0.808 0.043 -0.744 -1.615 -3.676 0.518
H17 -3.022 0.888 -1.147 -0.210 -3.038 1.551
H18 -1.187 0.127 -0.867 -2.823 -1.477 0.824
H19 -3.885 0.812 4.197 -2.088 -0.343 2.794
H20 -1.867 1.153 -0.900 -0.468 -1.044 2.634
H21 1.582 -0.918 -1.135 -2.181 3.472 1.072
H22 -1.665 0.684 -0.012 -1.293 1.341 -1.355
H23 -0.825 0.776 -4.010 0.373 0.914 -3.008
H24 -2.373 -0.013 -0.087 3.347 -0.066 -0.361
H25 1.482 -1.150 4.255 1.274 -0.073 1.604